## Electron affinities of radicals (computed, isolated molecules, 298.15 K, ±2 kJ/mol)

{"radical": "N#C[CH]CSSCc1ccc(F)cc1", "anion": "N#C[CH-]CSSCc1ccc(F)cc1", "electron_affinity_kj_per_mol": 218.5}
{"radical": "[NH]c1ccc(CSSCCCO)cc1", "anion": "[NH-]c1ccc(CSSCCCO)cc1", "electron_affinity_kj_per_mol": 218.9}
{"radical": "NCSSC[CH]C(=O)O", "anion": "NCSSC[CH-]C(=O)O", "electron_affinity_kj_per_mol": 219.1}
{"radical": "NCSS[CH]C(N)=O", "anion": "NCSS[CH-]C(N)=O", "electron_affinity_kj_per_mol": 224.9}
{"radical": "Nc1ccc(CSSCCC[O])cc1", "anion": "Nc1ccc(CSSCCC[O-])cc1", "electron_affinity_kj_per_mol": 249.4}
{"radical": "N#C[CH]SSCC=O", "anion": "N#C[CH-]SSCC=O", "electron_affinity_kj_per_mol": 267.4}
{"radical": "N#CCSS[CH]C=O", "anion": "N#CCSS[CH-]C=O", "electron_affinity_kj_per_mol": 284.4}
{"radical": "[NH]C(=O)CSSCN", "anion": "[NH-]C(=O)CSSCN", "electron_affinity_kj_per_mol": 336.7}
{"radical": "NCSSCCC([O])=O", "anion": "NCSSCCC(=O)[O-]", "electron_affinity_kj_per_mol": 376.0}